## Computed acidities of CSCC(=O)C=CCS(C)(=O)=O (isolated molecules, 298.15 K, ±0.5 kcal/mol)

| ion formed | atom | deprotonation enthalpy (kcal/mol) |
| --- | --- | --- |
| CSCC(=O)C=C[CH-]S(C)(=O)=O | C | 332.3 |
| CS[CH-]C(=O)C=CCS(C)(=O)=O | C | 339.2 |
| [CH2-]S(=O)(=O)CC=CC(=O)CSC | C | 355.7 |